**Calculated heats of reaction (gas phase, 298.15 K, from a machine-learned potential, ±3 kJ/mol)**

reaction: heat of reaction (kJ/mol)
Cc1ccc(C=CCS)cc1 + Cl = Cc1ccc(C(Cl)CCS)cc1: -52
Cc1ccc(C=CCS)cc1 + Br = Cc1ccc(CC(Br)CS)cc1: -67
Cc1ccc(C=CCS)cc1 + ClCl = Cc1ccc(C=CC(S)Cl)cc1 + Cl: -114
Cc1ccc(C=CCS)cc1 + ClCl = Cc1ccc(C=CCS)c(Cl)c1 + Cl: -122